Computed bonds broken and formed (isolated molecules, 298.15 K, bond dissociation enthalpies in kcal/mol, machine-learned potential, ±0.5 kcal/mol)

OCn1cncn1 + CCl → C + OCn1cnc(Cl)n1: ΔH -2.7 kcal/mol
  broken: H-C in OCn1cncn1 118.6, C-Cl in CCl 83.6
  formed: H-C in C 104.7, C-Cl in OCn1cnc(Cl)n1 100.2